Conformers of OC[C@H]1CC[C@@H](F)[C@@H](S)C1 (calculated, isolated molecules, atoms numbered as in the SMILES, hydrogens last, ±0.004 eV)

conformer: shape | energy above the lowest (eV)
1: H11-O1-C2-C3 -179°; O1-C2-C3-C4 61°; C6-C8-S9-H21 57°; C2 on C3 equatorial; F7 on C6 axial; S9 on C8 equatorial | 0.000
2: H11-O1-C2-C3 72°; O1-C2-C3-C4 174°; C6-C8-S9-H21 57°; C2 on C3 equatorial; F7 on C6 axial; S9 on C8 equatorial | 0.011
3: H11-O1-C2-C3 68°; O1-C2-C3-C4 60°; C6-C8-S9-H21 57°; C2 on C3 equatorial; F7 on C6 axial; S9 on C8 equatorial | 0.014
4: H11-O1-C2-C3 178°; O1-C2-C3-C4 175°; C6-C8-S9-H21 -163°; C2 on C3 equatorial; F7 on C6 axial; S9 on C8 equatorial | 0.071
5: H11-O1-C2-C3 -177°; O1-C2-C3-C4 62°; C6-C8-S9-H21 -163°; C2 on C3 equatorial; F7 on C6 axial; S9 on C8 equatorial | 0.072